# Calculated enthalpies of isomers of C4H7NOS (isolated molecules, 298.15 K, from a machine-learned potential, ±0.17 kcal/mol)

isomer	enthalpy above the lowest of these (kcal/mol)
O/N=C\C1(S)CC1	1.4
O/N=C/C1(S)CC1	0.0